# Computed conformers (gas phase, atoms numbered as in the SMILES, hydrogens last, machine-learned potential, ±0.1 kcal/mol)

## COC(=O)[C@H](CCC(=O)O)OC(C)=O

{"conformer": "1", "shape": "C1-O2-C3-O4 2°; O2-C3-C5-C6 -75°; C3-C5-C6-C7 -60°; C5-C6-C7-C8 180°; C6-C7-C8-O9 -4°", "energy_above_the_lowest_kcal_per_mol": 0.00}
{"conformer": "2", "shape": "C1-O2-C3-O4 0°; O2-C3-C5-C6 -79°; C3-C5-C6-C7 178°; C5-C6-C7-C8 -179°; C6-C7-C8-O9 3°", "energy_above_the_lowest_kcal_per_mol": 0.21}
{"conformer": "3", "shape": "C1-O2-C3-O4 -4°; O2-C3-C5-C6 -81°; C3-C5-C6-C7 66°; C5-C6-C7-C8 -83°; C6-C7-C8-O9 -17°", "energy_above_the_lowest_kcal_per_mol": 0.29}
{"conformer": "4", "shape": "C1-O2-C3-O4 1°; O2-C3-C5-C6 -79°; C3-C5-C6-C7 -68°; C5-C6-C7-C8 -83°; C6-C7-C8-O9 -33°", "energy_above_the_lowest_kcal_per_mol": 0.65}
{"conformer": "5", "shape": "C1-O2-C3-O4 0°; O2-C3-C5-C6 162°; C3-C5-C6-C7 -66°; C5-C6-C7-C8 -79°; C6-C7-C8-O9 -22°", "energy_above_the_lowest_kcal_per_mol": 1.15}

## CCO[C@H](O)Cc1cnc([C@H](O)c2cn[nH]c2C)cn1

{"conformer": "1", "shape": "C1-C2-O3-C4 179°; C2-O3-C4-O5 -65°; O3-C4-O5-H27 -77°; O3-C4-C6-C7 56°; C4-C6-C7-C8 -125°; hydrogen bond O5-H···N20 2.01 Å; hydrogen bond O12-H···N9 2.04 Å", "energy_above_the_lowest_kcal_per_mol": 0.00}
{"conformer": "2", "shape": "C1-C2-O3-C4 102°; C2-O3-C4-O5 -60°; O3-C4-O5-H27 -79°; O3-C4-C6-C7 56°; C4-C6-C7-C8 -121°; hydrogen bond O5-H···N20 2.01 Å; hydrogen bond O12-H···N9 2.02 Å", "energy_above_the_lowest_kcal_per_mol": 1.25}
{"conformer": "3", "shape": "C1-C2-O3-C4 -180°; C2-O3-C4-O5 -63°; O3-C4-O5-H27 -79°; O3-C4-C6-C7 56°; C4-C6-C7-C8 -121°; hydrogen bond O5-H···N20 2.00 Å", "energy_above_the_lowest_kcal_per_mol": 2.15}
{"conformer": "4", "shape": "C1-C2-O3-C4 -179°; C2-O3-C4-O5 -63°; O3-C4-O5-H27 -77°; O3-C4-C6-C7 56°; C4-C6-C7-C8 -124°; hydrogen bond O5-H···N20 2.00 Å", "energy_above_the_lowest_kcal_per_mol": 3.20}
{"conformer": "5", "shape": "C1-C2-O3-C4 179°; C2-O3-C4-O5 -169°; O3-C4-O5-H27 44°; O3-C4-C6-C7 44°; C4-C6-C7-C8 77°; hydrogen bond O12-H···N9 1.99 Å", "energy_above_the_lowest_kcal_per_mol": 3.74}

## C[C@H]1C[C@@H]1c1ccc(Cl)cc1

{"conformer": "1", "shape": "C3-C4-C5-C6 -32°", "energy_above_the_lowest_kcal_per_mol": 0.00}
{"conformer": "2", "shape": "C3-C4-C5-C6 -126°", "energy_above_the_lowest_kcal_per_mol": 1.06}

## S=C(CS)OCS

{"conformer": "1", "shape": "S1-C2-C3-S4 95°; C2-C3-S4-H10 -66°; S1-C2-O5-C6 -2°; C2-O5-C6-S7 84°; O5-C6-S7-H13 -81°", "energy_above_the_lowest_kcal_per_mol": 0.00}
{"conformer": "2", "shape": "S1-C2-C3-S4 89°; C2-C3-S4-H10 -65°; S1-C2-O5-C6 -3°; C2-O5-C6-S7 -82°; O5-C6-S7-H13 81°", "energy_above_the_lowest_kcal_per_mol": 0.15}
{"conformer": "3", "shape": "S1-C2-C3-S4 99°; C2-C3-S4-H10 62°; S1-C2-O5-C6 -4°; C2-O5-C6-S7 -82°; O5-C6-S7-H13 80°", "energy_above_the_lowest_kcal_per_mol": 0.26}
{"conformer": "4", "shape": "S1-C2-C3-S4 -113°; C2-C3-S4-H10 -66°; S1-C2-O5-C6 1°; C2-O5-C6-S7 -83°; O5-C6-S7-H13 81°", "energy_above_the_lowest_kcal_per_mol": 0.35}
{"conformer": "5", "shape": "S1-C2-C3-S4 -92°; C2-C3-S4-H10 66°; S1-C2-O5-C6 3°; C2-O5-C6-S7 175°; O5-C6-S7-H13 76°", "energy_above_the_lowest_kcal_per_mol": 1.95}